Relaxed molecules, computed positions (Å). Atoms in the order of the SMILES, hydrogens last

atom x y z
C1 1.618 -1.551 -1.134
C2 0.974 -0.216 -1.486
C3 1.892 0.610 -2.377
C4 0.512 0.575 -0.264
Cl5 1.925 1.039 0.767
C6 -0.516 -0.140 0.591
C7 -1.149 0.743 1.656
C8 -2.255 0.029 2.410
O9 -3.325 -0.374 1.564
H10 1.892 -2.081 -2.047
H11 0.947 -2.193 -0.566
H12 2.523 -1.396 -0.549
H13 0.051 -0.415 -2.042
H14 2.839 0.805 -1.875
H15 1.440 1.571 -2.629
H16 2.100 0.078 -3.304
H17 0.108 1.531 -0.599
H18 -1.298 -0.514 -0.075
H19 -0.056 -1.008 1.065
H20 -1.560 1.646 1.190
H21 -0.389 1.074 2.366
H22 -2.625 0.659 3.222
H23 -1.874 -0.890 2.852
H24 -3.780 0.416 1.265

Bonds of each atom but hydrogen, with their lengths:
C1: C2 1.523, H10 1.091, H11 1.089, H12 1.089
C2: C1 1.523, C3 1.523, C4 1.527, H13 1.096
C3: C2 1.523, H14 1.089, H15 1.091, H16 1.089
C4: C2 1.527, Cl5 1.810, C6 1.516, H17 1.091
Cl5: C4 1.810
C6: C4 1.516, C7 1.521, H18 1.093, H19 1.091
C7: C6 1.521, C8 1.517, H20 1.096, H21 1.091
C8: C7 1.517, O9 1.422, H22 1.092, H23 1.089
O9: C8 1.422, H24 0.959

C4 [C@H]: H17, Cl5, C6 anticlockwise seen from C2

SMILES: CC(C)[C@H](Cl)CCCO

atom x y z
O1 0.216 3.310 2.095
N2 1.032 2.646 1.475
O3 1.868 3.072 0.704
C4 0.948 1.140 1.722
O5 1.875 0.432 1.019
C6 1.581 0.263 -0.379
C7 0.284 -0.456 -0.613
C8 0.148 -1.795 -0.242
C9 -1.049 -2.469 -0.433
C10 -2.109 -1.780 -1.001
F11 -3.268 -2.426 -1.191
C12 -2.015 -0.455 -1.380
C13 -0.805 0.204 -1.179
H14 -0.089 0.894 1.490
H15 1.139 1.031 2.785
H16 2.422 -0.313 -0.754
H17 1.579 1.237 -0.870
H18 0.988 -2.312 0.202
H19 -1.171 -3.505 -0.157
H20 -2.867 0.041 -1.819
H21 -0.709 1.241 -1.469

Bonds of each atom but hydrogen, with their lengths:
O1: N2 1.221
N2: O1 1.221, O3 1.214, C4 1.528
O3: N2 1.214
C4: N2 1.528, O5 1.362, H14 1.091, H15 1.086
O5: C4 1.362, C6 1.439
C6: O5 1.439, C7 1.501, H16 1.086, H17 1.091
C7: C6 1.501, C8 1.396, C13 1.394
C8: C7 1.396, C9 1.387, H18 1.082
C9: C8 1.387, C10 1.386, H19 1.079
C10: C9 1.386, F11 1.340, C12 1.381
F11: C10 1.340
C12: C10 1.381, C13 1.392, H20 1.079
C13: C7 1.394, C12 1.392, H21 1.081

Double bond: O1=N2
Aromatic bonds: C7:C8, C7:C13, C8:C9, C9:C10, C10:C12, C12:C13

SMILES: O=[N+]([O-])COCc1ccc(F)cc1

atom x y z
C1 1.567 -1.990 -1.733
C2 0.944 -0.828 -1.913
C3 1.244 0.405 -1.103
O4 2.132 0.202 -0.039
C5 -0.067 1.067 -0.667
O6 -0.986 1.217 -1.440
C7 -0.187 1.543 0.768
S8 -0.734 0.227 1.840
C9 -2.348 -0.162 1.251
O10 0.113 -0.911 1.585
O11 -0.840 0.752 3.165
H12 1.315 -2.848 -2.340
H13 2.341 -2.105 -0.990
H14 0.175 -0.712 -2.665
H15 1.718 1.144 -1.758
H16 1.726 -0.442 0.558
H17 0.773 1.841 1.185
H18 -0.917 2.347 0.834
H19 -2.689 -0.987 1.873
H20 -2.291 -0.461 0.208
H21 -2.990 0.704 1.380

Bonds of each atom but hydrogen, with their lengths:
C1: C2 1.331, H12 1.081, H13 1.079
C2: C1 1.331, C3 1.505, H14 1.082
C3: C2 1.505, O4 1.401, C5 1.532, H15 1.095
O4: C3 1.401, H16 0.967
C5: C3 1.532, O6 1.210, C7 1.517
O6: C5 1.210
C7: C5 1.517, S8 1.783, H17 1.088, H18 1.088
S8: C7 1.783, C9 1.762, O10 1.441, O11 1.429
C9: S8 1.762, H19 1.088, H20 1.087, H21 1.086
O10: S8 1.441
O11: S8 1.429

Double bonds: C1=C2, C5=O6, S8=O10, S8=O11

C3 [C@H]: H15, O4, C5 anticlockwise seen from C2

SMILES: C=C[C@H](O)C(=O)CS(C)(=O)=O

atom x y z
N1 -1.233 -0.516 4.060
C2 -1.140 -0.364 2.678
C3 -1.348 -1.452 1.827
C4 -1.325 -1.292 0.452
C5 -1.078 -0.041 -0.122
C6 -0.991 0.154 -1.582
C7 0.075 1.070 -2.136
C8 1.444 0.690 -1.699
C9 2.421 1.343 -1.019
C10 3.516 0.426 -0.906
C11 3.116 -0.710 -1.523
O12 1.855 -0.569 -2.015
N13 -1.733 -0.374 -2.486
O14 -2.746 -1.190 -1.959
C15 -0.850 1.038 0.736
C16 -0.893 0.888 2.113
H17 -1.043 -1.445 4.392
H18 -0.734 0.179 4.591
H19 -1.536 -2.430 2.251
H20 -1.489 -2.147 -0.185
H21 -0.104 2.096 -1.812
H22 -0.005 1.048 -3.223
H23 2.364 2.349 -0.643
H24 4.467 0.592 -0.431
H25 3.581 -1.662 -1.692
H26 -3.220 -1.443 -2.754
H27 -0.643 2.018 0.329
H28 -0.729 1.743 2.756

Bonds of each atom but hydrogen, with their lengths:
N1: C2 1.393, H17 1.005, H18 1.007
C2: N1 1.393, C3 1.397, C16 1.396
C3: C2 1.397, C4 1.384, H19 1.082
C4: C3 1.384, C5 1.398, H20 1.079
C5: C4 1.398, C6 1.476, C15 1.397
C6: C5 1.476, C7 1.511, N13 1.283
C7: C6 1.511, C8 1.486, H21 1.091, H22 1.090
C8: C7 1.486, C9 1.358, O12 1.362
C9: C8 1.358, C10 1.433, H23 1.075
C10: C9 1.433, C11 1.353, H24 1.076
C11: C10 1.353, O12 1.361, H25 1.073
O12: C8 1.362, C11 1.361
N13: C6 1.283, O14 1.403
O14: N13 1.403, H26 0.960
C15: C5 1.397, C16 1.386, H27 1.081
C16: C2 1.396, C15 1.386, H28 1.082

Double bond: C6=N13
Aromatic bonds: C2:C3, C2:C16, C3:C4, C4:C5, C5:C15, C8:C9, C8:O12, C9:C10, C10:C11, C11:O12, C15:C16

C6=N13 Z: C5 and O14 on the same side

SMILES: Nc1ccc(/C(Cc2ccco2)=N\O)cc1

atom x y z
C1 -1.089 -1.477 -1.885
S2 -0.342 0.153 -1.961
O3 1.099 -0.077 -2.319
C4 -0.380 0.525 -0.243
C5 0.713 0.406 0.531
O6 1.903 -0.055 0.141
C7 0.750 0.795 1.984
C8 -0.541 1.224 2.507
N9 -1.575 1.560 2.898
H10 -1.120 -1.866 -2.900
H11 -0.475 -2.106 -1.245
H12 -2.097 -1.379 -1.485
H13 -1.299 0.942 0.142
H14 1.862 -0.180 -0.841
H15 1.109 -0.059 2.560
H16 1.480 1.594 2.113

Bonds of each atom but hydrogen, with their lengths:
C1: S2 1.795, H10 1.087, H11 1.087, H12 1.089
S2: C1 1.795, O3 1.503, C4 1.758
O3: S2 1.503
C4: S2 1.758, C5 1.345, H13 1.080
C5: C4 1.345, O6 1.334, C7 1.505
O6: C5 1.334, H14 0.991
C7: C5 1.505, C8 1.457, H15 1.091, H16 1.090
C8: C7 1.457, N9 1.155
N9: C8 1.155

Double bonds: S2=O3, C4=C5
Triple bond: C8#N9

C4=C5 Z: S2 and O6 on the same side

SMILES: C[S@](=O)/C=C(\O)CC#N

atom x y z
N1 1.585 -2.164 4.603
C2 1.034 -1.344 3.632
C3 1.507 -0.035 3.459
C4 0.923 0.797 2.527
C5 -0.151 0.360 1.743
C6 -0.732 1.298 0.761
O7 -0.301 2.429 0.626
C8 -1.910 0.832 -0.091
C9 -1.542 -0.200 -1.148
O10 -1.906 -1.353 -1.028
C11 -0.745 0.233 -2.329
C12 -0.447 -0.721 -3.307
C13 0.296 -0.370 -4.422
C14 0.753 0.940 -4.569
C15 0.462 1.891 -3.600
C16 -0.289 1.544 -2.481
C17 -0.625 -0.943 1.922
C18 -0.039 -1.784 2.853
H19 2.520 -1.933 4.886
H20 1.451 -3.151 4.464
H21 2.334 0.315 4.062
H22 1.287 1.805 2.384
H23 -2.670 0.375 0.540
H24 -2.321 1.721 -0.565
H25 -0.809 -1.730 -3.171
H26 0.522 -1.110 -5.176
H27 1.335 1.213 -5.437
H28 0.820 2.905 -3.711
H29 -0.496 2.290 -1.727
H30 -1.440 -1.319 1.321
H31 -0.413 -2.792 2.981

Bonds of each atom but hydrogen, with their lengths:
N1: C2 1.385, H19 1.004, H20 1.006
C2: N1 1.385, C3 1.403, C18 1.397
C3: C2 1.403, C4 1.379, H21 1.082
C4: C3 1.379, C5 1.400, H22 1.081
C5: C4 1.400, C6 1.477, C17 1.398
C6: C5 1.477, O7 1.218, C8 1.527
O7: C6 1.218
C8: C6 1.527, C9 1.522, H23 1.088, H24 1.088
C9: C8 1.522, O10 1.215, C11 1.489
O10: C9 1.215
C11: C9 1.489, C12 1.398, C16 1.396
C12: C11 1.398, C13 1.385, H25 1.081
C13: C12 1.385, C14 1.395, H26 1.080
C14: C13 1.395, C15 1.389, H27 1.080
C15: C14 1.389, C16 1.392, H28 1.081
C16: C11 1.396, C15 1.392, H29 1.081
C17: C5 1.398, C18 1.385, H30 1.080
C18: C2 1.397, C17 1.385, H31 1.083

Double bonds: C6=O7, C9=O10
Aromatic bonds: C2:C3, C2:C18, C3:C4, C4:C5, C5:C17, C11:C12, C11:C16, C12:C13, C13:C14, C14:C15, C15:C16, C17:C18

SMILES: Nc1ccc(C(=O)CC(=O)c2ccccc2)cc1